Enthalpies of homolysis, calculated (isolated molecules, 298.15 K, some bonds left out, ±0.02 eV)

c1nc2c3c(oc2nc1OC1CCCNCN1)CCCO3:

bond: radicals formed; enthalpy of homolysis (eV)
C-H: [c]1nc2c3c(oc2nc1OC1CCCNCN1)CCCO3 + hydrogen atom, [H]; 4.742
C-O: [c]1cnc2c3c(oc2n1)CCCO3 + [O]C1CCCNCN1; 4.553
C-H: [CH]1COc2c(oc3nc(OC4CCCNCN4)cnc23)C1 + hydrogen atom, [H]; 4.357
N-H: c1nc2c3c(oc2nc1OC1CCCNC[N]1)CCCO3 + hydrogen atom, [H]; 4.328
C-H: [CH]1CNCNC(Oc2cnc3c4c(oc3n2)CCCO4)C1 + hydrogen atom, [H]; 4.197
C-H: [CH]1CCc2oc3nc(OC4CCCNCN4)cnc3c2O1 + hydrogen atom, [H]; 4.191
C-H: [CH]1CCNCNC1Oc1cnc2c3c(oc2n1)CCCO3 + hydrogen atom, [H]; 4.174
N-H: c1nc2c3c(oc2nc1OC1CCC[N]CN1)CCCO3 + hydrogen atom, [H]; 4.114
C-H: [CH]1NCCCC(Oc2cnc3c4c(oc3n2)CCCO4)N1 + hydrogen atom, [H]; 4.091
C-H: c1nc2c3c(oc2nc1O[C]1CCCNCN1)CCCO3 + hydrogen atom, [H]; 4.075
C-H: [CH]1CCC(Oc2cnc3c4c(oc3n2)CCCO4)NCN1 + hydrogen atom, [H]; 3.922
C-H: [CH]1CCOc2c1oc1nc(OC3CCCNCN3)cnc21 + hydrogen atom, [H]; 3.540
C-O: [O]c1cnc2c3c(oc2n1)CCCO3 + [CH]1CCCNCN1; 2.771

COC(O)C=CCF:

C-H: COC(O)[C]=CCF + hydrogen atom, [H]; 4.852
C-H: COC(O)C=[C]CF + hydrogen atom, [H]; 4.808
O-H: COC([O])C=CCF + hydrogen atom, [H]; 4.630
C-C: [CH]=CC(O)OC + [CH2]F; 4.472
C-C: CO[CH]O + [CH]=CCF; 4.334
C-F: [CH2]C=CC(O)OC + fluorine atom, [F]; 4.233
C-H: [CH2]OC(O)C=CCF + hydrogen atom, [H]; 4.220
C-O: methyl radical, [CH3] + [O]C(O)C=CCF; 3.664
C-H: COC(O)C=C[CH]F + hydrogen atom, [H]; 3.654
C-O: CO[CH]C=CCF + hydroxyl radical, [OH]; 3.638
C-H: CO[C](O)C=CCF + hydrogen atom, [H]; 3.470
C-O: methoxy radical, C[O] + O[CH]C=CCF; 3.259

CCc1cncc(N(C)C)c1:

C-H: CCc1[c]c(N(C)C)cnc1 + hydrogen atom, [H]; 4.797
C-H: CCc1[c]ncc(N(C)C)c1 + hydrogen atom, [H]; 4.673
C-H: CCc1cn[c]c(N(C)C)c1 + hydrogen atom, [H]; 4.526
C-C: ethyl radical, [CH2]C + CN(C)c1c[c]cnc1; 4.430
C-H: [CH2]Cc1cncc(N(C)C)c1 + hydrogen atom, [H]; 4.403
C-N: CCc1c[c]cnc1 + C[N]C; 4.095
C-H: [CH2]N(C)c1cncc(CC)c1 + hydrogen atom, [H]; 3.910
C-H: C[CH]c1cncc(N(C)C)c1 + hydrogen atom, [H]; 3.790
C-C: methyl radical, [CH3] + [CH2]c1cncc(N(C)C)c1; 3.375
C-N: CCc1cncc([N]C)c1 + methyl radical, [CH3]; 3.026

COC(=O)CC#CCC(C)C:

C-C: [C]#CCC(=O)OC + [CH2]C(C)C; 5.491
C-C: [CH2]C(=O)OC + [C]#CCC(C)C; 5.152
C-H: [CH2]C(C)CC#CCC(=O)OC + hydrogen atom, [H]; 4.431
C-O: methoxy radical, C[O] + CC(C)CC#CC[C]=O; 4.335
C-H: [CH2]OC(=O)CC#CCC(C)C + hydrogen atom, [H]; 4.318
C-H: COC(=O)CC#CC[C](C)C + hydrogen atom, [H]; 4.248
C-C: C[CH]CC#CCC(=O)OC + methyl radical, [CH3]; 3.903
C-H: COC(=O)CC#C[CH]C(C)C + hydrogen atom, [H]; 3.890
C-O: methyl radical, [CH3] + CC(C)CC#CCC([O])=O; 3.791
C-H: COC(=O)[CH]C#CCC(C)C + hydrogen atom, [H]; 3.649
C-C: CO[C]=O + [CH2]C#CCC(C)C; 3.487
C-C: [CH2]C#CCC(=O)OC + isopropyl radical, C[CH]C; 3.387

C#CC1CCCC(Br)C1:

C-H: [C]#CC1CCCC(Br)C1 + hydrogen atom, [H]; 5.772
C-C: [C]#C + BrC1C[CH]CCC1; 5.378
C-H: C#CC1[CH]CCC(Br)C1 + hydrogen atom, [H]; 4.341
C-H: C#CC1C[CH]CC(Br)C1 + hydrogen atom, [H]; 4.305
C-H: C#CC1CCC[C](Br)C1 + hydrogen atom, [H]; 4.233
C-H: C#CC1[CH]C(Br)CCC1 + hydrogen atom, [H]; 4.222
C-H: C#C[C]1CCCC(Br)C1 + hydrogen atom, [H]; 3.782
C-Br: C#CC1C[CH]CCC1 + bromine atom, [Br]; 3.113

CC(=O)CCSCCO:

O-H: CC(=O)CCSCC[O] + hydrogen atom, [H]; 4.637
C-H: [CH2]C(=O)CCSCCO + hydrogen atom, [H]; 4.163
C-O: [CH2]CSCCC(C)=O + hydroxyl radical, [OH]; 4.129
C-H: CC(=O)CCS[CH]CO + hydrogen atom, [H]; 4.073
C-H: CC(=O)CCSC[CH]O + hydrogen atom, [H]; 4.061
C-H: CC(=O)C[CH]SCCO + hydrogen atom, [H]; 3.992
C-H: CC(=O)[CH]CSCCO + hydrogen atom, [H]; 3.927
C-C: methyl radical, [CH3] + O=[C]CCSCCO; 3.730
C-C: acetyl radical, C[C]=O + [CH2]CSCCO; 3.610
C-C: [CH2]SCCC(C)=O + [CH2]O; 3.515
C-C: [CH2]C(C)=O + [CH2]SCCO; 3.353
C-S: CC(=O)CC[S] + [CH2]CO; 3.288
C-S: [CH2]CC(C)=O + OCC[S]; 3.222

COC(=O)c1cscc1F:

C-F: COC(=O)c1[c]csc1 + fluorine atom, [F]; 5.379
C-H: COC(=O)c1cs[c]c1F + hydrogen atom, [H]; 5.214
C-H: COC(=O)c1[c]scc1F + hydrogen atom, [H]; 5.174
C-C: CO[C]=O + Fc1[c]csc1; 4.759
C-O: methoxy radical, C[O] + O=[C]c1cscc1F; 4.344
C-H: [CH2]OC(=O)c1cscc1F + hydrogen atom, [H]; 4.307
C-O: methyl radical, [CH3] + [O]C(=O)c1cscc1F; 3.835

C1CC2NCSCC2CS1:

C-H: C1CC2NCSC[C]2CS1 + hydrogen atom, [H]; 4.354
C-H: [CH]1CSCC2CSCNC12 + hydrogen atom, [H]; 4.304
C-H: [CH]1SCNC2CCSCC12 + hydrogen atom, [H]; 4.167
N-H: C1CC2[N]CSCC2CS1 + hydrogen atom, [H]; 4.153
C-H: C1C[C]2NCSCC2CS1 + hydrogen atom, [H]; 4.067
C-H: [CH]1CC2NCSCC2CS1 + hydrogen atom, [H]; 4.048
C-H: [CH]1SCCC2NCSCC12 + hydrogen atom, [H]; 4.035
C-H: [CH]1NC2CCSCC2CS1 + hydrogen atom, [H]; 3.961